# Effects of one substituent, computed (isolated molecules, 298.15 K, machine-learned potential, ±2 kJ/mol)

## Bond dissociation enthalpy

substituent: molecule | product | bond dissociation enthalpy (kJ/mol)
aminomethyl: CC(C)(C)CNCCN | [CH2]C(C)(C)C + [NH]CCN | 345.7
amino: CC(C)(C)CNCN | [CH2]C(C)(C)C + [NH]CN | 345.7
ethyl: CCCNCC(C)(C)C | CCC[NH] + [CH2]C(C)(C)C | 346.2
methyl: CCNCC(C)(C)C | CC[NH] + [CH2]C(C)(C)C | 347.1
methoxycarbonyl: COC(=O)CNCC(C)(C)C | COC(=O)C[NH] + [CH2]C(C)(C)C | 350.2
vinyl: C=CCNCC(C)(C)C | C=CC[NH] + [CH2]C(C)(C)C | 350.3
methylthio: CSCNCC(C)(C)C | CSC[NH] + [CH2]C(C)(C)C | 351.9
mercapto: CC(C)(C)CNCS | [CH2]C(C)(C)C + [NH]CS | 353.4
methylsulfonyl: CC(C)(C)CNCS(C)(=O)=O | [CH2]C(C)(C)C + CS(=O)(=O)C[NH] | 356.3
acetamido: CC(=O)NCNCC(C)(C)C | CC(=O)NC[NH] + [CH2]C(C)(C)C | 356.7
cyano: CC(C)(C)CNCC#N | [CH2]C(C)(C)C + N#CC[NH] | 361.5
acetoxy: CC(=O)OCNCC(C)(C)C | CC(=O)OC[NH] + [CH2]C(C)(C)C | 367.9

## Deprotonation enthalpy

substituent: molecule | product | deprotonation enthalpy (kJ/mol)
nitro: O=C(O)C1CC(=O)N([N+](=O)[O-])C1 | O=C(O)C1[CH-]C(=O)N([N+](=O)[O-])C1 | 1414.6
acetyl: CC(=O)N1CC(C(=O)O)CC1=O | CC(=O)N1CC(C(=O)O)[CH-]C1=O | 1442.8
methoxycarbonyl: COC(=O)N1CC(C(=O)O)CC1=O | COC(=O)N1CC(C(=O)O)[CH-]C1=O | 1453.9
hydroxy: O=C(O)C1CC(=O)N(O)C1 | O=C(O)C1[CH-]C(=O)N(O)C1 | 1455.4
vinyl: C=CN1CC(C(=O)O)CC1=O | C=CN1CC(C(=O)O)[CH-]C1=O | 1467.7
acetoxy: CC(=O)ON1CC(C(=O)O)CC1=O | CC(=O)ON1CC(C(=O)O)[CH-]C1=O | 1468.1
ethynyl: C#CN1CC(C(=O)O)CC1=O | C#CN1CC(C(=O)O)[CH-]C1=O | 1472.3
trifluoromethyl: O=C(O)C1CC(=O)N(C(F)(F)F)C1 | O=C(O)C1[CH-]C(=O)N(C(F)(F)F)C1 | 1476.7
H: O=C1CC(C(=O)O)CN1 | O=C1[CH-]C(C(=O)O)CN1 | 1493.2
aminomethyl: NCN1CC(C(=O)O)CC1=O | NCN1CC(C(=O)O)[CH-]C1=O | 1508.6
amino: NN1CC(C(=O)O)CC1=O | NN1CC(C(=O)O)[CH-]C1=O | 1521.4
cyclopropyl: O=C(O)C1CC(=O)N(C2CC2)C1 | O=C(O)C1[CH-]C(=O)N(C2CC2)C1 | 1533.2

## Proton affinity

substituent: molecule | product | proton affinity (kJ/mol)
cyano: N#CCNC(=O)C(N)C(=O)O | N#CCNC(=O)C([NH3+])C(=O)O | 881.0
nitro: NC(C(=O)O)C(=O)NC[N+](=O)[O-] | [NH3+]C(C(=O)O)C(=O)NC[N+](=O)[O-] | 881.3
trifluoromethyl: NC(C(=O)O)C(=O)NCC(F)(F)F | [NH3+]C(C(=O)O)C(=O)NCC(F)(F)F | 889.2
bromo: NC(C(=O)O)C(=O)NCBr | [NH3+]C(C(=O)O)C(=O)NCBr | 891.2
methylsulfonyl: CS(=O)(=O)CNC(=O)C(N)C(=O)O | CS(=O)(=O)CNC(=O)C([NH3+])C(=O)O | 892.4
hydroxy: NC(C(=O)O)C(=O)NCO | [NH3+]C(C(=O)O)C(=O)NCO | 893.9
mercapto: NC(C(=O)O)C(=O)NCS | [NH3+]C(C(=O)O)C(=O)NCS | 898.6
carboxy: NC(C(=O)O)C(=O)NCC(=O)O | [NH3+]C(C(=O)O)C(=O)NCC(=O)O | 899.2
dimethylamino: CN(C)CNC(=O)C(N)C(=O)O | CN(C)CNC(=O)C([NH3+])C(=O)O | 908.9
ethyl: CCCNC(=O)C(N)C(=O)O | CCCNC(=O)C([NH3+])C(=O)O | 911.2
acetyl: CC(=O)CNC(=O)C(N)C(=O)O | CC(=O)CNC(=O)C([NH3+])C(=O)O | 914.2
benzyl: NC(C(=O)O)C(=O)NCCc1ccccc1 | [NH3+]C(C(=O)O)C(=O)NCCc1ccccc1 | 928.9